Bonds broken and formed (computed, gas phase, 298.15 K, bond dissociation enthalpies in kJ/mol, ±2 kJ/mol)

CCC1CCCC(C=O)N1 + chloromethane, CCl → CC(C)C1CCCC(C=O)N1 + hydrogen chloride, Cl; broken C-H in CCC1CCCC(C=O)N1 415.0, C-Cl in chloromethane, CCl 349.7; formed C-C in CC(C)C1CCCC(C=O)N1 367.0, H-Cl in hydrogen chloride, Cl 431.1; ΔH 764.7 - 798.1 = -33.4 kJ/mol